**Geometry of CS(=O)(=O)[C@H]1CCN[C@@H]1/C(NN)=C(\CC(=O)c1ccsn1)NN, C12H20N6O3S2 (computed, gas phase, Å, at the energy minimum)**

43
CS(=O)(=O)[C@H]1CCN[C@@H]1/C(NN)=C(\CC(=O)c1ccsn1)NN C12H20N6O3S2
H -1.5788 -3.0527 -1.7381
N 0.0836 2.8062 -2.6771
N -1.7768 -2.1452 -2.1462
C 0.8575 -0.7177 0.2056
O -1.8349 1.1362 -0.2291
H -0.6510 -3.0103 0.7294
H 1.1803 1.5473 2.6006
C -0.0704 -1.5966 -0.5889
N -1.7839 -2.1597 -3.5732
H -2.6770 -2.5268 -3.8677
S 0.7970 -1.1236 2.9085
H -0.0587 0.3830 -2.8212
S 0.5006 4.3864 -2.7791
H -1.1815 -0.6111 4.0787
H 1.7272 -1.3335 0.4684
H 0.1868 -1.0584 5.1360
C -1.1766 1.2617 -1.2438
H 0.1260 0.5725 4.4151
C -0.8639 -1.2187 -1.6127
N 1.1245 -3.5733 -0.0185
H 1.3688 -3.5982 0.9664
C -0.3173 4.8672 -1.3671
H 2.7927 1.0285 0.9221
C -0.9384 0.1504 -2.2275
C 0.2548 -0.1461 1.5272
H 1.9547 2.3899 0.1375
O 2.1925 -0.8768 3.1405
N -0.1724 -2.9669 -0.1633
C 0.7694 1.3037 1.6229
C -0.9237 3.7743 -0.8140
H -0.0542 1.9793 1.4040
H 1.9466 0.2803 -1.2181
H 1.0304 -4.5298 -0.3306
H -1.7819 0.1574 -2.9215
C -0.6606 2.6206 -1.5993
C 1.8314 1.3811 0.5309
H -1.0577 -2.7765 -3.9232
H -0.8328 -0.2002 1.5125
O 0.3578 -2.4834 2.7133
H -0.3218 5.8874 -1.0204
H -1.5258 3.7679 0.0794
N 1.2784 0.4990 -0.4899
C -0.1211 -0.4750 4.2714

Rotational constants (GHz): 0.317, 0.171, 0.127